## Electron affinities of radicals (computed, isolated molecules, 298.15 K, from a machine-learned potential, ±0.6 kcal/mol)

radical: anion; electron affinity (kcal/mol)
[C]#Cc1cccc(C(=O)OCC2CC2)c1: [C-]#Cc1cccc(C(=O)OCC2CC2)c1; 77.3
[C]#Cc1cccc(C(=O)OCC=O)c1: [C-]#Cc1cccc(C(=O)OCC=O)c1; 81.5
C#Cc1cccc(C(=O)O[CH]C=O)c1: C#Cc1cccc(C(=O)O[CH-]C=O)c1; 50.9
[C]#Cc1cccc(C(=O)OCCC)c1: [C-]#Cc1cccc(C(=O)OCCC)c1; 77.7
[C]#Cc1cccc(C(=O)OCCl)c1: [C-]#Cc1cccc(C(=O)OCCl)c1; 80.2
[C]#Cc1cccc(C(=O)OCN)c1: [C-]#Cc1cccc(C(=O)OCN)c1; 77.8
[C]#Cc1cccc(C(=O)OCNC(C)=O)c1: [C-]#Cc1cccc(C(=O)OCNC(C)=O)c1; 79.5
C#Cc1cccc(C(=O)OC[N]C(C)=O)c1: C#Cc1cccc(C(=O)OC[N-]C(C)=O)c1; 73.3
C#Cc1cccc(C(=O)OCNC([CH2])=O)c1: C#Cc1cccc(C(=O)OCNC([CH2-])=O)c1; 45.2
[C]#Cc1cccc(C(=O)OCO)c1: [C-]#Cc1cccc(C(=O)OCO)c1; 79.8
[C]#Cc1cccc(C(=O)OCOC(C)=O)c1: [C-]#Cc1cccc(C(=O)OCOC(C)=O)c1; 79.2
C#Cc1cccc(C(=O)OCOC([CH2])=O)c1: C#Cc1cccc(C(=O)OCOC([CH2-])=O)c1; 51.6